## Torsional profiles, computed (gas phase, the rest relaxed at each angle, atoms numbered as in the SMILES, hydrogens last, from a machine-learned potential, ±0.1 kcal/mol)

### CC[C@@H](C)c1ccccc1

| C1-C2-C3-C4 angle (degrees) | torsional energy (kcal/mol) |
| --- | --- |
| -150 | 3.0 |
| -120 | 5.4 |
| -90 | 2.6 |
| -60 | 1.2 |
| -30 | 3.7 |
| 0 | 5.8 |
| 30 | 3.0 |
| 60 | 0.8 |
| 90 | 2.0 |
| 120 | 3.6 |
| 150 | 1.3 |
| 180 | 0.0 |

### C[C@@H](F)CN

| C1-C2-C4-N5 angle (degrees) | torsional energy (kcal/mol) |
| --- | --- |
| -150 | 4.8 |
| -120 | 6.7 |
| -90 | 3.2 |
| -60 | 0.0 |
| -30 | 1.8 |
| 0 | 4.8 |
| 30 | 3.2 |
| 60 | 0.6 |
| 90 | 2.0 |
| 120 | 4.4 |
| 150 | 3.1 |
| 180 | 2.2 |

### C[S@@](=O)[C@@H]1N[C@@H]1c1ccco1

| N5-C6-C7-C8 angle (degrees) | torsional energy (kcal/mol) |
| --- | --- |
| -150 | 0.7 |
| -120 | 0.7 |
| -90 | 1.4 |
| -60 | 0.9 |
| -30 | 0.2 |
| 0 | 0.1 |
| 30 | 0.7 |
| 60 | 0.6 |
| 90 | 1.7 |
| 120 | 2.5 |
| 150 | 2.4 |
| 180 | 2.0 |

### CC#CCC(=O)F

| C3-C4-C5-O6 angle (degrees) | torsional energy (kcal/mol) |
| --- | --- |
| -150 | 0.9 |
| -120 | 0.6 |
| -90 | 1.2 |
| -60 | 1.8 |
| -30 | 0.8 |
| 0 | 0.0 |
| 30 | 0.8 |
| 60 | 1.8 |
| 90 | 1.2 |
| 120 | 0.6 |
| 150 | 0.9 |
| 180 | 1.3 |

### CS[C@@H]1N[C@@H]1Cl

| C1-S2-C3-N4 angle (degrees) | torsional energy (kcal/mol) |
| --- | --- |
| -150 | 2.2 |
| -120 | 1.6 |
| -90 | 0.4 |
| -60 | 0.3 |
| -30 | 1.1 |
| 0 | 0.2 |
| 30 | 0.5 |
| 60 | 3.0 |
| 90 | 4.7 |
| 120 | 2.6 |
| 150 | 0.0 |
| 180 | 0.8 |

### C1=C[C@@H](Oc2ccccc2)CO1

| C2-C3-O4-C5 angle (degrees) | torsional energy (kcal/mol) |
| --- | --- |
| -150 | 1.0 |
| -120 | 2.2 |
| -90 | 0.4 |
| -60 | 0.4 |
| -30 | 3.0 |
| 0 | 4.3 |
| 30 | 2.7 |
| 60 | 2.3 |
| 90 | 3.7 |
| 120 | 5.7 |
| 150 | 3.4 |
| 180 | 0.2 |